# Proton affinities (calculated, isolated molecules, 298.15 K, from a machine-learned potential, ±2 kJ/mol)

## N#Cc1ccc(Cl)[nH]1

ion formed: atom | proton affinity (kJ/mol)
- [NH+]#Cc1ccc(Cl)[nH]1: N | 812.5

## NC(=O)c1ccc(-c2ccccc2)[nH]1

- NC(=[OH+])c1ccc(-c2ccccc2)[nH]1: O | 904.1

## NCc1ccc(C(N)=O)[nH]1

- NCc1ccc(C(N)=[OH+])[nH]1: O | 915.5
- NC(=O)c1ccc(C[NH3+])[nH]1: N | 907.4

## NCc1ccc(Cc2ccccc2)[nH]1

- [NH3+]Cc1ccc(Cc2ccccc2)[nH]1: N | 929.5

## Nc1ccc(Cl)[nH]1

- [NH3+]c1ccc(Cl)[nH]1: N | 849.2

## Nc1ccc(F)[nH]1

- [NH3+]c1ccc(F)[nH]1: N | 849.4

## O=C(O)c1ccc(C(=O)O)[nH]1

- O=C(O)c1ccc(C(O)=[OH+])[nH]1: O | 821.9

## O=C(O)c1ccc(O)[nH]1

- OC(=[OH+])c1ccc(O)[nH]1: O | 867.9
- O=C(O)c1ccc([OH2+])[nH]1: O | 695.1

## O=C(O)c1ccc([N+](=O)[O-])[nH]1

- O=[N+]([O-])c1ccc(C(O)=[OH+])[nH]1: O | 789.3